# Calculated bond dissociation enthalpies (isolated molecules, 298.15 K, ±0.02 eV)

## CN(c1ncno1)c1ncccc1O

| bond | radicals formed | bond dissociation enthalpy (eV) |
| --- | --- | --- |
| C-H | CN(c1n[c]no1)c1ncccc1O + [H] | 5.141 |
| C-H | CN(c1ncno1)c1ncc[c]c1O + [H] | 4.976 |
| C-H | CN(c1ncno1)c1nc[c]cc1O + [H] | 4.938 |
| C-O | CN(c1[c]cccn1)c1ncno1 + [OH] | 4.935 |
| C-H | CN(c1ncno1)c1n[c]ccc1O + [H] | 4.726 |
| C-N | C[N]c1ncccc1O + [c]1ncno1 | 4.238 |
| C-H | [CH2]N(c1ncno1)c1ncccc1O + [H] | 4.194 |
| C-N | C[N]c1ncno1 + Oc1[c]nccc1 | 4.080 |
| O-H | CN(c1ncno1)c1ncccc1[O] + [H] | 3.909 |
| C-N | [CH3] + Oc1cccnc1[N]c1ncno1 | 3.205 |

## CC(=O)Nc1ccc(C=O)[nH]1

| bond | radicals formed | bond dissociation enthalpy (eV) |
| --- | --- | --- |
| C-H | CC(=O)Nc1[c]cc(C=O)[nH]1 + [H] | 5.204 |
| C-H | CC(=O)Nc1c[c]c(C=O)[nH]1 + [H] | 5.197 |
| C-N | CC([NH])=O + O=Cc1cc[c][nH]1 | 5.141 |
| C-C | CC(=O)Nc1cc[c][nH]1 + [CH]=O | 4.826 |
| C-H | [CH2]C(=O)Nc1ccc(C=O)[nH]1 + [H] | 4.234 |
| C-H | CC(=O)Nc1ccc([C]=O)[nH]1 + [H] | 3.971 |
| C-C | [CH3] + O=[C]Nc1ccc(C=O)[nH]1 | 3.938 |
| N-H | CC(=O)NC1=CC=C(C=O)[N]1 + [H] | 3.846 |
| N-H | CC(=O)[N]c1ccc(C=O)[nH]1 + [H] | 3.737 |
| C-N | C[C]=O + [NH]c1ccc(C=O)[nH]1 | 3.284 |

## c1ccc(Oc2cnc[nH]2)cc1

| bond | radicals formed | bond dissociation enthalpy (eV) |
| --- | --- | --- |
| C-H | [c]1nc[nH]c1Oc1ccccc1 + [H] | 5.136 |
| C-H | [c]1ncc(Oc2ccccc2)[nH]1 + [H] | 5.027 |
| C-H | [c]1ccccc1Oc1cnc[nH]1 + [H] | 4.983 |
| C-H | [c]1ccc(Oc2cnc[nH]2)cc1 + [H] | 4.931 |
| C-H | [c]1cccc(Oc2cnc[nH]2)c1 + [H] | 4.886 |
| C-O | [O]c1ccccc1 + [c]1cnc[nH]1 | 3.694 |
| N-H | C1=NC=C(Oc2ccccc2)[N]1 + [H] | 3.694 |
| C-O | [c]1ccccc1 + [O]c1cnc[nH]1 | 2.782 |

## N=CC(=O)O

| bond | radicals formed | bond dissociation enthalpy (eV) |
| --- | --- | --- |
| O-H | N=CC([O])=O + [H] | 4.856 |
| C-O | N=C[C]=O + [OH] | 4.810 |
| C-H | N=[C]C(=O)O + [H] | 4.293 |
| N-H | [N]=CC(=O)O + [H] | 4.049 |
| C-C | [CH]=N + O=[C]O | 3.858 |

## O=C1CCCC1CO

| bond | radicals formed | bond dissociation enthalpy (eV) |
| --- | --- | --- |
| O-H | [O]CC1CCCC1=O + [H] | 4.635 |
| C-H | O=C1CC[CH]C1CO + [H] | 4.290 |
| C-H | O=C1C[CH]CC1CO + [H] | 4.274 |
| C-O | [CH2]C1CCCC1=O + [OH] | 4.168 |
| C-H | O=C1CCCC1[CH]O + [H] | 4.072 |
| C-H | O=C1[CH]CCC1CO + [H] | 3.958 |
| C-H | O=C1CCC[C]1CO + [H] | 3.873 |
| C-C | O=C1[CH]CCC1 + [CH2]O | 3.488 |

## CC(=O)Nc1cc(N)c(CO)c(S(=O)(=O)NC(F)F)c1NN

| bond | radicals formed | bond dissociation enthalpy (eV) |
| --- | --- | --- |
| C-F | CC(=O)Nc1cc(N)c(CO)c(S(=O)(=O)N[CH]F)c1NN + [F] | 5.185 |
| C-H | CC(=O)Nc1[c]c(N)c(CO)c(S(=O)(=O)NC(F)F)c1NN + [H] | 4.932 |
| C-N | CC([NH])=O + NNc1[c]cc(N)c(CO)c1S(=O)(=O)NC(F)F | 4.797 |
| O-H | CC(=O)Nc1cc(N)c(C[O])c(S(=O)(=O)NC(F)F)c1NN + [H] | 4.627 |
| C-H | CC(=O)Nc1cc(N)c(CO)c(S(=O)(=O)N[C](F)F)c1NN + [H] | 4.451 |
| C-N | CC(=O)Nc1c[c]c(CO)c(S(=O)(=O)NC(F)F)c1NN + [NH2] | 4.450 |
| C-C | CC(=O)Nc1cc(N)[c]c(S(=O)(=O)NC(F)F)c1NN + [CH2]O | 4.359 |
| C-H | [CH2]C(=O)Nc1cc(N)c(CO)c(S(=O)(=O)NC(F)F)c1NN + [H] | 4.176 |
| N-H | CC(=O)Nc1cc([NH])c(CO)c(S(=O)(=O)NC(F)F)c1NN + [H] | 4.079 |
| N-H | CC(=O)[N]c1cc(N)c(CO)c(S(=O)(=O)NC(F)F)c1NN + [H] | 4.038 |
| C-N | CC(=O)Nc1cc(N)c(CO)c(S([NH])(=O)=O)c1NN + F[CH]F | 3.868 |
| C-C | [CH3] + NNc1c(N[C]=O)cc(N)c(CO)c1S(=O)(=O)NC(F)F | 3.856 |
| N-H | CC(=O)Nc1cc(N)c(CO)c(S(=O)(=O)[N]C(F)F)c1NN + [H] | 3.785 |
| C-H | CC(=O)Nc1cc(N)c([CH]O)c(S(=O)(=O)NC(F)F)c1NN + [H] | 3.723 |
| C-N | C[C]=O + [NH]c1cc(N)c(CO)c(S(=O)(=O)NC(F)F)c1NN | 3.650 |
| C-S | CC(=O)Nc1cc(N)c(CO)[c]c1NN + O=[S](=O)NC(F)F | 3.617 |
| C-O | [CH2]c1c(N)cc(NC(C)=O)c(NN)c1S(=O)(=O)NC(F)F + [OH] | 3.608 |
| C-N | CC(=O)Nc1[c]c(S(=O)(=O)NC(F)F)c(CO)c(N)c1 + [NH]N | 3.562 |
| N-H | CC(=O)Nc1cc(N)c(CO)c(S(=O)(=O)NC(F)F)c1N[NH] + [H] | 3.482 |
| N-H | CC(=O)Nc1cc(N)c(CO)c(S(=O)(=O)NC(F)F)c1[N]N + [H] | 3.320 |
| N-S | CC(=O)Nc1cc(N)c(CO)c([S](=O)=O)c1NN + [NH]C(F)F | 3.121 |
| N-N | CC(=O)Nc1cc(N)c(CO)c(S(=O)(=O)NC(F)F)c1[NH] + [NH2] | 1.968 |